## Conformers (computed, gas phase, atoms numbered as in the SMILES, hydrogens last, machine-learned potential, ±0.1 kcal/mol)

### O/N=C/c1cccc(CSc2ncn[nH]2)c1

conformer: shape | ΔE (kcal/mol)
1: H17-O1-N2-C3 -180°; N2-C3-C4-C5 0°; C7-C8-C9-S10 79°; C8-C9-S10-C11 72°; C9-S10-C11-N12 32° | 0.00
2: H17-O1-N2-C3 180°; N2-C3-C4-C5 178°; C7-C8-C9-S10 101°; C8-C9-S10-C11 -68°; C9-S10-C11-N12 -41° | 0.01
3: H17-O1-N2-C3 180°; N2-C3-C4-C5 0°; C7-C8-C9-S10 -104°; C8-C9-S10-C11 69°; C9-S10-C11-N12 41° | 0.07
4: H17-O1-N2-C3 -180°; N2-C3-C4-C5 0°; C7-C8-C9-S10 -100°; C8-C9-S10-C11 64°; C9-S10-C11-N12 56° | 0.08
5: H17-O1-N2-C3 180°; N2-C3-C4-C5 179°; C7-C8-C9-S10 -75°; C8-C9-S10-C11 -71°; C9-S10-C11-N12 -32° | 0.16

### CN(C)[C@@H]1O[C@@H]1C(=O)O

1: C1-N2-C4-O5 162°; O5-C6-C7-O8 135°; C6-C7-O9-H18 -11°; hydrogen bond O9-H···N2 1.81 Å | 0.00
2: C1-N2-C4-O5 161°; O5-C6-C7-O8 -164°; C6-C7-O9-H18 -179° | 3.55
3: C1-N2-C4-O5 -71°; O5-C6-C7-O8 14°; C6-C7-O9-H18 -179° | 4.38

### CN(C)[C@@H]1O[C@H]1C(=O)O

1: C1-N2-C4-O5 -82°; O5-C6-C7-O8 -176°; C6-C7-O9-H18 -5°; hydrogen bond O9-H···O5 1.98 Å | 0.00
2: C1-N2-C4-O5 -81°; O5-C6-C7-O8 27°; C6-C7-O9-H18 -177° | 0.87
3: C1-N2-C4-O5 157°; O5-C6-C7-O8 -176°; C6-C7-O9-H18 -6°; hydrogen bond O9-H···O5 2.02 Å | 1.52
4: C1-N2-C4-O5 161°; O5-C6-C7-O8 27°; C6-C7-O9-H18 -178° | 2.01

### N#CCCC(=O)/C=C(\O)c1ccc(F)cc1

1: C2-C3-C4-C5 180°; C3-C4-C5-O6 3°; C4-C5-C7-C8 -180°; C7-C8-O9-H22 0°; C7-C8-C10-C11 -165°; hydrogen bond O9-H···O6 1.63 Å | 0.00
2: C2-C3-C4-C5 68°; C3-C4-C5-O6 99°; C4-C5-C7-C8 174°; C7-C8-O9-H22 -1°; C7-C8-C10-C11 22°; hydrogen bond O9-H···O6 1.64 Å | 0.65
3: C2-C3-C4-C5 70°; C3-C4-C5-O6 21°; C4-C5-C7-C8 -178°; C7-C8-O9-H22 -1°; C7-C8-C10-C11 -18°; hydrogen bond O9-H···O6 1.63 Å | 0.69
4: C2-C3-C4-C5 -69°; C3-C4-C5-O6 -41°; C4-C5-C7-C8 179°; C7-C8-O9-H22 1°; C7-C8-C10-C11 164°; hydrogen bond O9-H···O6 1.62 Å | 0.80

### NN[C@@]1(F)C[C@H](Cl)CC[C@]1(C=O)NO

1: H15-N1-N2-C3 -86°; N1-N2-C3-F4 -57°; C9-C10-C11-O12 81°; C9-C10-N13-O14 177°; C10-N13-O14-H27 -130°; N2 on C3 equatorial; F4 on C3 axial; Cl7 on C6 axial; C11 on C10 axial; N13 on C10 equatorial; hydrogen bond N2-H···O14 2.01 Å | 0.00
2: H15-N1-N2-C3 -76°; N1-N2-C3-F4 56°; C9-C10-C11-O12 -148°; C9-C10-N13-O14 -75°; C10-N13-O14-H27 130°; N2 on C3 axial; F4 on C3 equatorial; Cl7 on C6 equatorial; C11 on C10 equatorial; N13 on C10 axial | 2.45
3: H15-N1-N2-C3 -76°; N1-N2-C3-F4 60°; C9-C10-C11-O12 -155°; C9-C10-N13-O14 180°; C10-N13-O14-H27 -45°; N2 on C3 axial; F4 on C3 equatorial; Cl7 on C6 equatorial; C11 on C10 equatorial; N13 on C10 axial; hydrogen bond O14-H···O12 1.93 Å | 2.99
4: H15-N1-N2-C3 36°; N1-N2-C3-F4 -60°; C9-C10-C11-O12 38°; C9-C10-N13-O14 -179°; C10-N13-O14-H27 -129°; hydrogen bond N2-H···O14 1.98 Å | 3.94
5: H15-N1-N2-C3 -39°; N1-N2-C3-F4 39°; C9-C10-C11-O12 29°; C9-C10-N13-O14 51°; C10-N13-O14-H27 130° | 4.24

### C=C(C)CO/C=C/OC(F)(F)F

1: C1-C2-C4-O5 141°; C2-C4-O5-C6 -73°; C4-O5-C6-C7 3°; C6-C7-O8-C9 120°; C7-O8-C9-F10 -63° | 0.00
2: C1-C2-C4-O5 6°; C2-C4-O5-C6 80°; C4-O5-C6-C7 -5°; C6-C7-O8-C9 120°; C7-O8-C9-F10 -63° | 0.49
3: C1-C2-C4-O5 124°; C2-C4-O5-C6 178°; C4-O5-C6-C7 1°; C6-C7-O8-C9 180°; C7-O8-C9-F10 -61° | 0.74
4: C1-C2-C4-O5 126°; C2-C4-O5-C6 -67°; C4-O5-C6-C7 166°; C6-C7-O8-C9 126°; C7-O8-C9-F10 178° | 0.74
5: C1-C2-C4-O5 -1°; C2-C4-O5-C6 180°; C4-O5-C6-C7 0°; C6-C7-O8-C9 180°; C7-O8-C9-F10 60° | 0.98